**Geometry and vibrations (computed, isolated molecules, Å, at the energy minimum)**

**NN[C@H]1CCCCc2c(CO[C@@H]3CS[C@H]4CCSC[C@H]34)cccc21, C19H28N2OS2**

52
NN[C@H]1CCCCc2c(CO[C@@H]3CS[C@H]4CCSC[C@H]34)cccc21
H 1.33 -4.76 -0.64
C -0.31 2.81 -1.68
C -1.12 1.99 -0.69
C -2.45 1.75 -1.01
C 1.27 -3.04 0.66
H 1.77 -2.08 0.75
C -0.23 -2.80 0.56
H 2.85 1.04 0.40
C 0.88 1.71 0.86
N 0.13 4.07 -1.07
H 1.18 2.61 -3.19
C 1.83 -3.79 -0.54
H 2.03 -3.49 -2.68
C -0.57 1.47 0.50
H 1.61 0.10 -0.38
H -1.69 4.86 -1.46
H -1.70 -2.18 2.04
H -0.78 -4.17 3.01
H 2.47 2.93 -1.10
H 2.16 -2.01 -1.73
H -1.69 -1.80 -0.68
C 1.63 -2.96 -1.81
C -2.74 0.49 1.01
C 1.90 1.12 -0.12
S -0.11 -2.66 -2.19
C 0.89 2.08 -2.28
H -0.27 0.70 3.18
H -3.36 -0.09 1.68
H 0.75 4.55 -1.72
C -3.27 1.01 -0.16
N -0.93 4.97 -0.78
H 2.91 1.48 -1.97
H 1.08 1.29 1.84
C -0.86 0.02 2.56
H -2.85 2.14 -1.93
H -1.00 3.03 -2.51
H 0.08 -2.90 3.90
O 0.02 -1.05 2.22
H -4.31 0.83 -0.42
C -0.09 -3.34 2.92
C 2.11 1.94 -1.38
H -1.68 -0.35 3.17
H 1.05 2.79 0.92
C -0.61 -1.92 -0.61
C -0.62 -2.29 1.95
H 2.90 -3.98 -0.40
S 1.49 -3.94 2.23
H 0.55 1.09 -2.61
H -0.17 -0.93 -0.51
H -0.72 -3.78 0.44
C -1.40 0.71 1.34
H -1.31 4.71 0.12

Harmonic vibrations (cm^-1): 21, 24, 40, 54, 77, 85, 96, 107, 135, 137, 172, 206, 216, 224, 240, 262, 277, 288, 299, 314, 328, 342, 366, 378, 386, 416, 432, 443, 456, 469, 478, 492, 548, 558, 576, 624, 652, 669, 685, 691, 746, 763, 765, 778, 794, 807, 810, 818, 845, 856, 859, 881, 902, 919, 940, 946, 951, 957, 977, 988, 993, 1005, 1007, 1030, 1036, 1039, 1068, 1073, 1084, 1105, 1115, 1121, 1128, 1138, 1153, 1177, 1181, 1182, 1188, 1195, 1211, 1230, 1236, 1246, 1250, 1256, 1267, 1279, 1286, 1290, 1297, 1308, 1309, 1314, 1325, 1344, 1348, 1354, 1376, 1378, 1382, 1383, 1396, 1397, 1409, 1412, 1414, 1466, 1471, 1478, 1480, 1485, 1487, 1490, 1495, 1499, 1501, 1514, 1519, 1630, 1642, 1685, 2923, 3018, 3018, 3024, 3030, 3033, 3035, 3036, 3038, 3047, 3054, 3061, 3067, 3070, 3072, 3085, 3088, 3104, 3107, 3133, 3134, 3135, 3164, 3169, 3200, 3410, 3511, 3553
Zero-point energy: 283.7 kcal/mol
Entropy at 298.15 K (vibrations below 60 cm^-1 counted as 60): 646.3 J/(mol K)
Rotational constants (GHz): 0.341, 0.149, 0.134

**NN[C@H]1CCCCc2cnncc21, C9H14N4**

27
NN[C@H]1CCCCc2cnncc21
C -0.30 -1.82 -0.47
H -2.38 1.68 0.57
C 0.30 -1.34 -1.79
C 1.45 -0.35 -1.68
N -1.91 0.02 -0.41
C 0.00 0.18 1.07
N 1.69 1.82 2.53
C 0.02 0.26 2.47
H 1.85 -0.18 -2.68
C 1.07 1.01 -1.09
N 0.82 1.05 3.18
N -2.83 0.80 0.35
H -1.51 -1.28 1.20
H 0.47 -2.30 0.13
H -2.47 -0.61 -0.97
C -0.97 -0.75 0.39
C 1.72 1.79 1.21
H -3.05 0.34 1.23
H 2.26 -0.79 -1.09
H -0.66 -0.34 3.05
H 0.65 -2.22 -2.33
C 0.91 0.98 0.40
H -0.49 -0.89 -2.41
H -1.05 -2.58 -0.69
H 0.13 1.34 -1.55
H 1.83 1.74 -1.34
H 2.45 2.45 0.75

Harmonic vibrations (cm^-1): 76, 86, 132, 160, 203, 248, 281, 299, 324, 346, 368, 410, 449, 473, 553, 588, 626, 664, 758, 798, 812, 818, 842, 887, 909, 930, 947, 962, 973, 996, 1038, 1044, 1068, 1125, 1129, 1172, 1173, 1186, 1205, 1247, 1258, 1283, 1300, 1306, 1316, 1326, 1350, 1386, 1387, 1402, 1413, 1421, 1481, 1484, 1489, 1493, 1497, 1512, 1609, 1617, 1686, 2930, 3025, 3026, 3039, 3045, 3070, 3076, 3087, 3095, 3165, 3173, 3419, 3517, 3560
Zero-point energy: 146.6 kcal/mol
Entropy at 298.15 K (vibrations below 60 cm^-1 counted as 60): 430.7 J/(mol K)
Rotational constants (GHz): 1.130, 0.738, 0.562

**NN[C@H]1CCCNC1, C5H13N3**

21
NN[C@H]1CCCNC1
C -1.79 0.11 0.20
H -0.51 1.25 1.52
N 2.25 1.02 1.84
C -1.72 -0.54 -1.17
H 0.62 -0.91 1.09
H -1.98 -0.66 0.94
H 1.80 1.91 2.00
H -0.34 1.67 -0.19
H -2.63 -1.11 -1.38
C 0.67 -0.74 -1.03
N 1.96 0.62 0.50
H -2.63 0.81 0.23
C 0.70 -0.10 0.35
H 0.81 0.06 -1.78
H 1.84 0.36 2.50
C -0.49 0.84 0.51
H 2.73 0.03 0.22
H -1.63 0.24 -1.94
H -0.57 -1.96 -2.08
N -0.58 -1.46 -1.20
H 1.50 -1.44 -1.13

Harmonic vibrations (cm^-1): 108, 149, 237, 246, 313, 370, 392, 447, 470, 495, 572, 786, 822, 844, 885, 897, 939, 964, 982, 1021, 1071, 1092, 1153, 1162, 1178, 1182, 1190, 1236, 1292, 1295, 1310, 1328, 1349, 1373, 1381, 1410, 1432, 1484, 1489, 1497, 1506, 1516, 1519, 1682, 2933, 2938, 2954, 3027, 3041, 3063, 3078, 3086, 3093, 3419, 3517, 3540, 3565
Zero-point energy: 122.0 kcal/mol
Entropy at 298.15 K (vibrations below 60 cm^-1 counted as 60): 360.5 J/(mol K)
Rotational constants (GHz): 4.105, 1.372, 1.106

**NN[C@H]1CCCNCC1, C6H15N3**

24
NN[C@H]1CCCNCC1
N -0.26 3.11 1.26
C -0.37 -0.92 -1.68
H 0.54 0.67 1.98
H 0.78 1.41 -0.39
N -0.98 2.14 0.51
H -0.25 2.81 2.23
H 1.49 -2.72 -0.43
H -0.75 -0.42 1.49
H -1.02 1.11 -1.95
C 0.16 0.07 1.15
H 0.37 -2.92 0.92
H -0.76 -2.85 -1.16
H 1.81 -1.24 1.63
C 0.67 -2.23 0.13
C -0.18 1.03 0.01
C 1.22 -0.95 0.76
H 0.71 3.15 0.95
H 1.92 -0.48 0.07
H 0.67 -0.77 -2.00
H -1.97 0.18 -0.79
H -1.39 2.64 -0.27
C -0.95 0.39 -1.14
H -0.94 -1.19 -2.56
N -0.50 -1.99 -0.70

Harmonic vibrations (cm^-1): 91, 130, 161, 221, 253, 300, 312, 354, 373, 454, 480, 522, 560, 719, 765, 830, 851, 880, 917, 929, 944, 968, 1043, 1050, 1073, 1116, 1124, 1167, 1194, 1200, 1221, 1243, 1273, 1297, 1306, 1312, 1342, 1352, 1373, 1394, 1403, 1416, 1425, 1477, 1487, 1491, 1504, 1508, 1520, 1523, 1682, 2887, 2954, 2969, 3016, 3031, 3042, 3055, 3075, 3080, 3083, 3094, 3418, 3522, 3563, 3567
Zero-point energy: 139.9 kcal/mol
Entropy at 298.15 K (vibrations below 60 cm^-1 counted as 60): 386.7 J/(mol K)
Rotational constants (GHz): 3.002, 1.069, 0.855

**NN[C@H]1CCCc2ccoc2CC1, C10H16N2O**

29
NN[C@H]1CCCc2ccoc2CC1
C -1.20 -0.50 0.24
H -1.52 -1.39 2.53
H 1.02 0.75 -2.43
O 1.69 1.55 1.49
C -1.06 -0.73 -1.28
H -2.36 1.30 0.23
H -2.30 -2.20 0.34
N -2.37 -1.26 0.70
C 2.96 0.14 0.31
C -1.39 0.97 0.62
C 0.33 -1.17 -1.75
C 2.84 0.82 1.48
H 0.69 -1.99 -1.12
C -0.29 1.89 0.09
H -1.77 -1.51 -1.56
H -1.43 1.05 1.70
H 2.28 -0.46 -2.31
N -2.45 -1.40 2.12
H 3.46 0.91 2.35
H -0.29 -0.87 0.74
H 0.23 -1.59 -2.76
C 1.07 1.33 0.29
C 1.39 -0.07 -1.81
H 3.77 -0.50 0.03
H -2.95 -0.60 2.48
C 1.80 0.47 -0.47
H -0.42 2.05 -0.98
H -1.37 0.16 -1.83
H -0.36 2.87 0.57

Harmonic vibrations (cm^-1): 54, 89, 151, 163, 186, 195, 246, 299, 335, 353, 356, 395, 424, 471, 500, 550, 608, 633, 697, 716, 748, 793, 816, 855, 860, 867, 902, 912, 945, 960, 986, 1024, 1046, 1069, 1079, 1102, 1115, 1140, 1170, 1184, 1185, 1226, 1243, 1256, 1278, 1285, 1300, 1307, 1340, 1356, 1366, 1376, 1388, 1402, 1414, 1462, 1480, 1489, 1490, 1496, 1503, 1524, 1547, 1671, 1681, 2934, 3021, 3026, 3029, 3036, 3053, 3066, 3071, 3080, 3084, 3104, 3249, 3288, 3420, 3517, 3571
Zero-point energy: 161.0 kcal/mol
Entropy at 298.15 K (vibrations below 60 cm^-1 counted as 60): 439.8 J/(mol K)
Rotational constants (GHz): 1.161, 0.628, 0.516

**NN[C@H]1CCCc2cnnc(CCO)c21, C10H16N4O**

31
NN[C@H]1CCCc2cnnc(CCO)c21
C -0.50 1.68 0.53
N 2.67 -1.73 0.40
H 0.18 -0.13 2.91
H 2.23 1.58 1.45
H 1.63 -0.63 -0.95
H -1.66 -2.16 -0.69
N -1.97 0.67 -1.57
H -1.39 -2.79 -3.09
C -1.42 2.42 -0.21
C -1.58 -1.76 -2.79
H -1.03 -1.11 -3.48
N 1.89 -0.59 0.03
C 1.04 0.00 2.24
H 1.76 1.83 3.13
N -2.12 1.95 -1.23
O -2.97 -1.56 -2.90
H 1.86 -0.60 2.62
H 0.24 -1.53 0.96
C 0.68 -0.53 0.85
H 0.52 3.31 1.43
H -1.60 3.46 0.02
H -0.50 2.39 2.52
H -0.04 -1.93 -1.32
H 3.63 -1.53 0.17
C 1.41 1.47 2.16
C 0.22 2.30 1.70
H 2.39 -2.56 -0.11
C -0.32 0.36 0.16
C -1.11 -0.11 -0.92
H -3.10 -0.63 -2.66
C -1.06 -1.55 -1.38

Harmonic vibrations (cm^-1): 26, 69, 81, 119, 159, 172, 186, 223, 248, 268, 290, 324, 347, 382, 397, 463, 471, 525, 555, 565, 615, 637, 650, 729, 776, 812, 848, 864, 867, 889, 910, 928, 950, 958, 974, 1025, 1068, 1075, 1088, 1101, 1115, 1122, 1159, 1184, 1204, 1221, 1224, 1244, 1262, 1272, 1290, 1310, 1325, 1366, 1368, 1380, 1382, 1402, 1404, 1409, 1454, 1462, 1473, 1477, 1490, 1500, 1504, 1511, 1604, 1621, 1672, 2986, 3006, 3020, 3030, 3035, 3057, 3074, 3077, 3094, 3106, 3109, 3173, 3452, 3482, 3583, 3714
Zero-point energy: 167.3 kcal/mol
Entropy at 298.15 K (vibrations below 60 cm^-1 counted as 60): 483.3 J/(mol K)
Rotational constants (GHz): 0.861, 0.484, 0.331